Calculated proton affinity by substituent (gas phase, 298.15 K, ±0.5 kcal/mol)

substituent	molecule	product	proton affinity (kcal/mol)
isopropyl	CC#CCC(CN)C(C)C	CC#CCC(C[NH3+])C(C)C	229.8
cyclopropyl	CC#CCC(CN)C1CC1	CC#CCC(C[NH3+])C1CC1	229.9
H	CC#CCCCN	CC#CCCC[NH3+]	227.2
tert-butyl	CC#CCC(CN)C(C)(C)C	CC#CCC(C[NH3+])C(C)(C)C	230.8
propargyl	C#CCC(CN)CC#CC	C#CCC(C[NH3+])CC#CC	229.7
bromo	CC#CCC(Br)CN	CC#CCC(Br)C[NH3+]	223.3